## Geometry and vibrations of CCO[C@@H]1CCCc2nnc(C(F)(F)F)cc2O1, C11H13F3N2O2, calculated (gas phase, Å, at the energy minimum)

Frequencies (harmonic, cm-1): 19, 27, 44, 74, 105, 131, 144, 170, 199, 238, 256, 264, 286, 310, 337, 367, 403, 422, 459, 474, 485, 544, 546, 582, 594, 654, 678, 734, 751, 766, 807, 821, 833, 866, 889, 919, 933, 987, 990, 1009, 1066, 1087, 1098, 1108, 1148, 1153, 1174, 1190, 1198, 1213, 1215, 1221, 1242, 1263, 1292, 1308, 1321, 1372, 1382, 1388, 1399, 1412, 1418, 1450, 1455, 1463, 1477, 1487, 1494, 1499, 1509, 1532, 1592, 1632, 3017, 3025, 3039, 3052, 3052, 3056, 3068, 3095, 3106, 3116, 3134, 3139, 3227
Zero-point energy: 150.8 kcal/mol
Entropy at 298.15 K (vibrations below 60 cm^-1 counted as 60): 532.2 J/(mol K)
Rotational constants (GHz): 0.688, 0.276, 0.228

31
CCO[C@@H]1CCCc2nnc(C(F)(F)F)cc2O1
C 0.71 3.24 -0.07
C 1.47 1.96 -0.30
O 0.70 1.14 -1.17
C 1.29 -0.07 -1.48
C 0.59 -0.67 -2.68
C -0.91 -0.81 -2.53
C -1.32 -1.82 -1.46
C -1.08 -1.37 -0.05
N -2.16 -1.41 0.75
N -2.06 -1.12 2.04
C -0.87 -0.82 2.53
C -0.86 -0.55 4.02
F 0.36 -0.18 4.44
F -1.71 0.43 4.34
F -1.21 -1.63 4.71
C 0.30 -0.74 1.78
C 0.18 -1.00 0.43
O 1.30 -0.95 -0.33
H 0.54 3.75 -1.01
H 1.27 3.89 0.60
H -0.26 3.02 0.39
H 1.65 1.43 0.65
H 2.44 2.15 -0.76
H 2.36 0.05 -1.68
H 0.82 -0.02 -3.53
H 1.04 -1.64 -2.88
H -1.32 -1.14 -3.49
H -1.36 0.16 -2.32
H -2.38 -2.04 -1.54
H -0.78 -2.75 -1.63
H 1.25 -0.48 2.22